Calculated bonds broken and formed (isolated molecules, 298.15 K, bond dissociation enthalpies in kJ/mol, ±1.8 kJ/mol):

OCC1CN1Cl + S -> OCC1CN1S + Cl
Broken: N-Cl in OCC1CN1Cl 239, S-H in S 380
Formed: N-S in OCC1CN1S 247, Cl-H in Cl 431
ΔH = 619 - 678 = -59 kJ/mol